Conformers, computed (gas phase, atoms numbered as in the SMILES, hydrogens last, from a machine-learned potential, ±0.4 kJ/mol):

CN([C@H]1OCS[C@H](NCc2nnn[nH]2)[C@@H]1C(F)(F)F)[Si](C)(C)C

conformer,shape,ΔE (kJ/mol)
1,C1-N2-C3-O4 -60°; S6-C7-N8-C9 65°; C7-N8-C9-C10 163°; N8-C9-C10-N11 151°; C7-C15-C16-F17 155°; N2 on C3 equatorial; N8 on C7 axial; C16 on C15 equatorial,0.0
2,C1-N2-C3-O4 93°; S6-C7-N8-C9 67°; C7-N8-C9-C10 162°; N8-C9-C10-N11 153°; C7-C15-C16-F17 154°; N2 on C3 equatorial; N8 on C7 axial; C16 on C15 equatorial,4.9
3,C1-N2-C3-O4 -68°; S6-C7-N8-C9 69°; C7-N8-C9-C10 165°; N8-C9-C10-N11 152°; C7-C15-C16-F17 39°,12.1
4,C1-N2-C3-O4 -55°; S6-C7-N8-C9 145°; C7-N8-C9-C10 -55°; N8-C9-C10-N11 -72°; C7-C15-C16-F17 -82°; N2 on C3 equatorial; N8 on C7 axial; C16 on C15 equatorial,13.0
5,C1-N2-C3-O4 51°; S6-C7-N8-C9 66°; C7-N8-C9-C10 84°; N8-C9-C10-N11 -120°; C7-C15-C16-F17 -74°; N2 on C3 axial; N8 on C7 equatorial; C16 on C15 axial,22.5

CN([C@H]1OCS[C@@H](NCc2nnn[nH]2)[C@H]1C(F)(F)F)[Si](C)(C)C

conformer,shape,ΔE (kJ/mol)
1,C1-N2-C3-O4 168°; S6-C7-N8-C9 -69°; C7-N8-C9-C10 -78°; N8-C9-C10-N11 143°; C7-C15-C16-F17 -153°; N2 on C3 equatorial; N8 on C7 equatorial; C16 on C15 axial,0.0
2,C1-N2-C3-O4 168°; S6-C7-N8-C9 -153°; C7-N8-C9-C10 76°; N8-C9-C10-N11 -156°; C7-C15-C16-F17 -156°; N2 on C3 equatorial; N8 on C7 equatorial; C16 on C15 axial,7.1
3,C1-N2-C3-O4 154°; S6-C7-N8-C9 -62°; C7-N8-C9-C10 -166°; N8-C9-C10-N11 -154°; C7-C15-C16-F17 -44°; hydrogen bond N8-H···O4 2.23 Å,7.6
4,C1-N2-C3-O4 -46°; S6-C7-N8-C9 -61°; C7-N8-C9-C10 -163°; N8-C9-C10-N11 -155°; C7-C15-C16-F17 73°; hydrogen bond N8-H···O4 2.27 Å,10.9
5,C1-N2-C3-O4 -35°; S6-C7-N8-C9 -177°; C7-N8-C9-C10 64°; N8-C9-C10-N11 -131°; C7-C15-C16-F17 76°; N2 on C3 equatorial; N8 on C7 equatorial; C16 on C15 axial,11.4